# Electron affinities of radicals, computed (isolated molecules, 298.15 K, ±0.6 kcal/mol)

radical                      anion                         electron affinity (kcal/mol)
FCC=Cc1cccc([S])c1           FCC=Cc1cccc([S-])c1           59.4
[CH2]C(=O)CC(=O)OCOc1ccccc1  [CH2-]C(=O)CC(=O)OCOc1ccccc1  59.9
CC(=O)[CH]C(=O)OCOc1ccccc1   CC(=O)[CH-]C(=O)OCOc1ccccc1   71.3